Computed electron affinities of radicals (gas phase, 298.15 K, machine-learned potential, ±2 kJ/mol)

| radical | anion | electron affinity (kJ/mol) |
| --- | --- | --- |
| [O]CC1CCCC([N+](=O)[O-])C1 | O=[N+]([O-])C1CCCC(C[O-])C1 | 233 |
| [O]P(=O)(O)C1CCCC(C2CC2)C1 | O=P([O-])(O)C1CCCC(C2CC2)C1 | 408 |
| [O]P(=O)(O)OC1CCCCC1 | O=P([O-])(O)OC1CCCCC1 | 412 |
| [O]P(=O)(O)OC1CCCC(F)C1 | O=P([O-])(O)OC1CCCC(F)C1 | 430 |
| [O]S(=O)(=O)OC1CCCC(c2ccccc2)C1 | O=S(=O)([O-])OC1CCCC(c2ccccc2)C1 | 465 |